**Conformers of CS[C@@H]1CC[C@@H](NS(=O)(=O)c2cnncn2)CN[C@H](O)C1 (computed, gas phase, atoms numbered as in the SMILES, hydrogens last, machine-learned potential, ±0.004 eV)**

conformer: shape | relative energy (eV)
1: C1-S2-C3-C4 -172°; C5-C6-N7-S8 -138°; C6-N7-S8-O9 178°; N7-S8-C11-C12 -145°; N18-C19-O20-H38 -69° | 0.000
2: C1-S2-C3-C4 -68°; C5-C6-N7-S8 -165°; C6-N7-S8-O9 30°; N7-S8-C11-C12 139°; N18-C19-O20-H38 39° | 0.074
3: C1-S2-C3-C4 -54°; C5-C6-N7-S8 -76°; C6-N7-S8-O9 -32°; N7-S8-C11-C12 -138°; N18-C19-O20-H38 -66° | 0.121
4: C1-S2-C3-C4 -176°; C5-C6-N7-S8 -125°; C6-N7-S8-O9 -168°; N7-S8-C11-C12 132°; N18-C19-O20-H38 29° | 0.177